Conformers of CC#CCC(=O)N(C)CCCl, computed (gas phase, atoms numbered as in the SMILES, hydrogens last, ±0.4 kJ/mol)

conformer,shape,relative energy (kJ/mol)
1,C3-C4-C5-O6 -114°; C4-C5-N7-C8 -2°; C5-N7-C9-C10 -77°; N7-C9-C10-Cl11 -63°,0.0
2,C3-C4-C5-O6 -114°; C4-C5-N7-C8 -2°; C5-N7-C9-C10 73°; N7-C9-C10-Cl11 66°,0.0
3,C3-C4-C5-O6 -114°; C4-C5-N7-C8 -3°; C5-N7-C9-C10 74°; N7-C9-C10-Cl11 66°,0.2
4,C3-C4-C5-O6 107°; C4-C5-N7-C8 -6°; C5-N7-C9-C10 75°; N7-C9-C10-Cl11 64°,0.6
5,C3-C4-C5-O6 117°; C4-C5-N7-C8 -2°; C5-N7-C9-C10 83°; N7-C9-C10-Cl11 177°,4.0